Enthalpies of isomers, calculated (gas phase, 298.15 K)

C14H18BrN3O (±0.8 kcal/mol):

isomer: enthalpy above the lowest of these (kcal/mol)
COc1c(Br)nc([C@@H](C)CN)c2ccc(CN)cc12: 0.0
CC(C)c1cc(Nc2ccoc2Br)cnc1N(C)C: 23.2

C7H10N2O (±0.5 kcal/mol):

N[C@@H](O)Cc1ccncc1: 0.0
NC[C@@H](O)c1ccncc1: 4.8
C=C[C@@](N)(C#N)CC(C)=O: 19.5
C=CC[C@@](N)(C#N)C(C)=O: 21.8
C=CCC[C@@](N)(C#N)C=O: 29.6
CC#CC[C@@](N)(C#N)CO: 43.2
C#CCC[C@@](O)(C#N)CN: 46.9
C=C[C@@](N)(C#N)C[C@H]1CO1: 49.0
C#C[C@@](N)(C#N)CCCO: 54.6
C#CCC[C@@](N)(C#N)OC: 55.9
C#CC[C@@](N)(C#N)COC: 59.4
CC#C[C@@](N)(C#N)COC: 60.0

C11H13NO3 (±0.2 kcal/mol):

CC/C=N\OC(=O)COc1ccccc1: 0.0
CC/C=N/OC(=O)COc1ccccc1: 0.5

C14H16F2N2O2S (±0.9 kcal/mol):

COc1cc(C(F)F)ccc1[C@@](C)(CN)Oc1ccns1: 0.0
CS(=O)(=O)C(F)(F)[C@H]1CC[C@@H](C#Cc2ccnnc2)CC1: 38.1
C#C[C@@]1(O)COCN1[C@H](CC[C@@H]1Cc2scnc21)C(F)F: 66.6

C12H24N2OS (±0.3 kcal/mol):

CN(C)[C@@]12CCC[C@@H](S)[C@]1(CCO)[C@@H](N)C2: 0.0
CN(C)[C@@]12CCC[C@H](S)[C@@]1(CCO)[C@H](N)C2: 19.3
CN(C)[C@@]12CCC[C@H](S)[C@@]1(CCO)[C@@H](N)C2: 22.7
CN(C)[C@@]12CCC[C@@H](S)[C@@]1(CCO)[C@@H](N)C2: 29.3

C12H22O2S (±0.7 kcal/mol):

O=S(=O)(C1CCCCC1)C1CCCCC1: 0.0
C1COCCCC(O[C@@H]2CCCSC2)C1: 28.7